Computed tautomers (isolated molecules, 298.15 K, ±1.9 kJ/mol)

tautomer A: tautomer B, ΔH (A to B) (kJ/mol), ΔG (A to B) (kJ/mol), B at equilibrium (%)
C#CC(O)C=CN=C(C)O: C#CC(O)C=CNC(C)=O, -53.9, -56.3, >99
C#CC(O)C=CNC(=C)O: C#CC(O)C=CNC(C)=O, -103.7, -103.7, >99
C#CC(O)CC=NC(=C)O: C#CC(O)C=CNC(C)=O, -83.2, -87.3, >99
C#CC(O)CC=NC(C)=O: C#CC(O)C=CNC(C)=O, -23.3, -24.3, >99